Conformers (computed, isolated molecules, atoms numbered as in the SMILES, hydrogens last, ±0.1 kcal/mol)

O/N=C/c1ccncc1O

conformer	shape	relative energy (kcal/mol)
1	H11-O1-N2-C3 -180°; N2-C3-C4-C5 -180°; C8-C9-O10-H16 -180°; hydrogen bond O10-H···N2 1.84 Å	0.00
2	H11-O1-N2-C3 179°; N2-C3-C4-C5 0°; C8-C9-O10-H16 0°	5.29
3	H11-O1-N2-C3 180°; N2-C3-C4-C5 -15°; C8-C9-O10-H16 169°	7.54

O/N=C\c1ccncc1O

conformer	shape	relative energy (kcal/mol)
1	H11-O1-N2-C3 180°; N2-C3-C4-C5 -144°; C8-C9-O10-H16 154°; hydrogen bond O10-H···O1 1.75 Å	0.00
2	H11-O1-N2-C3 -180°; N2-C3-C4-C5 -3°; C8-C9-O10-H16 0°	2.77
3	H11-O1-N2-C3 177°; N2-C3-C4-C5 40°; C8-C9-O10-H16 -165°	4.48